Conformers (computed, isolated molecules, atoms numbered as in the SMILES, hydrogens last, ±0.4 kJ/mol)

CCO[C@@]1(C(=O)/C=N/[C@@H]2CCC[C@@H](N)C2)C[C@H]2OCCC[C@]21NO:

conformer: shape, ΔE (kJ/mol)
1: C1-C2-O3-C4 180°; C2-O3-C4-C5 -64°; O3-C4-C5-O6 136°; C4-C5-C7-N8 -26°; C7-N8-C9-C10 -122°; hydrogen bond N23-H···N8 2.27 Å, 0.00
2: C1-C2-O3-C4 173°; C2-O3-C4-C5 -75°; O3-C4-C5-O6 165°; C4-C5-C7-N8 141°; C7-N8-C9-C10 5°, 13.15
3: C1-C2-O3-C4 166°; C2-O3-C4-C5 60°; O3-C4-C5-O6 95°; C4-C5-C7-N8 -7°; C7-N8-C9-C10 -122°; hydrogen bond N23-H···N8 2.11 Å, 14.72
4: C1-C2-O3-C4 -179°; C2-O3-C4-C5 -69°; O3-C4-C5-O6 131°; C4-C5-C7-N8 -115°; C7-N8-C9-C10 5°; hydrogen bond O24-H···N8 1.90 Å, 15.40
5: C1-C2-O3-C4 60°; C2-O3-C4-C5 -89°; O3-C4-C5-O6 -21°; C4-C5-C7-N8 -32°; C7-N8-C9-C10 -118°, 28.78

CCO[C@@]1(C(=O)/C=N/[C@H]2CCC[C@@H](N)C2)C[C@H]2OCCC[C@@]21NO:

1: C1-C2-O3-C4 -176°; C2-O3-C4-C5 -64°; O3-C4-C5-O6 136°; C4-C5-C7-N8 -26°; C7-N8-C9-C10 117°; N8 on C9 equatorial; N14 on C13 equatorial; C16 on C17 equatorial; N23 on C22 axial; C4 on C22 equatorial; hydrogen bond O24-H···O3 2.20 Å, 0.00
2: C1-C2-O3-C4 -167°; C2-O3-C4-C5 -67°; O3-C4-C5-O6 143°; C4-C5-C7-N8 43°; C7-N8-C9-C10 123°; hydrogen bond O24-H···O3 2.16 Å, 11.91
3: C1-C2-O3-C4 -176°; C2-O3-C4-C5 -72°; O3-C4-C5-O6 133°; C4-C5-C7-N8 -157°; C7-N8-C9-C10 137°; hydrogen bond O24-H···O3 2.24 Å, 12.14
4: C1-C2-O3-C4 67°; C2-O3-C4-C5 -89°; O3-C4-C5-O6 136°; C4-C5-C7-N8 -23°; C7-N8-C9-C10 115°; hydrogen bond O24-H···O3 2.13 Å, 12.79
5: C1-C2-O3-C4 173°; C2-O3-C4-C5 56°; O3-C4-C5-O6 -131°; C4-C5-C7-N8 21°; C7-N8-C9-C10 127°, 21.21

CC#C/C=C/C=C/C=O:

1: C4-C5-C6-C7 180°; C6-C7-C8-O9 -180°, 0.00
2: C4-C5-C6-C7 180°; C6-C7-C8-O9 0°, 7.26
3: C4-C5-C6-C7 21°; C6-C7-C8-O9 179°, 13.18
4: C4-C5-C6-C7 24°; C6-C7-C8-O9 0°, 21.42

CC#C/C=C\C=C\C=O:

1: C4-C5-C6-C7 -180°; C6-C7-C8-O9 -180°, 0.00
2: C4-C5-C6-C7 180°; C6-C7-C8-O9 180°, 0.01
3: C4-C5-C6-C7 -180°; C6-C7-C8-O9 0°, 8.38
4: C4-C5-C6-C7 -4°; C6-C7-C8-O9 -180°, 11.93
5: C4-C5-C6-C7 -4°; C6-C7-C8-O9 -1°, 21.00

CP(C)Cc1cccc(Cc2ccccc2)c1:

1: C1-P2-C4-C5 172°; P2-C4-C5-C6 81°; C8-C9-C10-C11 -123°; C9-C10-C11-C12 49°, 0.00
2: C1-P2-C4-C5 72°; P2-C4-C5-C6 79°; C8-C9-C10-C11 -144°; C9-C10-C11-C12 63°, 0.34
3: C1-P2-C4-C5 -69°; P2-C4-C5-C6 108°; C8-C9-C10-C11 -74°; C9-C10-C11-C12 -59°, 1.77
4: C1-P2-C4-C5 171°; P2-C4-C5-C6 78°; C8-C9-C10-C11 134°; C9-C10-C11-C12 -59°, 2.58
5: C1-P2-C4-C5 -171°; P2-C4-C5-C6 103°; C8-C9-C10-C11 119°; C9-C10-C11-C12 115°, 2.76

C[C@@H]([C@@H]1CCNC1)[C@@]12CC[C@H]1S[C@@H](OCC/C=N/O)[C@H]1CC[C@@H]12:

1: C1-C2-C3-C4 -59°; C1-C2-C8-C9 -59°; S12-C13-O14-C15 -68°; C13-O14-C15-C16 -180°; O14-C15-C16-C17 61°, 0.00
2: C1-C2-C3-C4 53°; C1-C2-C8-C9 -50°; S12-C13-O14-C15 -66°; C13-O14-C15-C16 179°; O14-C15-C16-C17 -174°, 1.95
3: C1-C2-C3-C4 -61°; C1-C2-C8-C9 -59°; S12-C13-O14-C15 -152°; C13-O14-C15-C16 -171°; O14-C15-C16-C17 54°, 6.77